Geometry, calculated (isolated molecules, Å, at the energy minimum)

C(OCC1CC1)OCC1CC1, C9H16O2:

27
C9H16O2
C 0.741 -0.311 -2.211
O 1.755 -0.790 -1.379
C 2.436 0.216 -0.633
C 2.187 0.093 0.839
C 1.012 0.799 1.447
C 2.404 1.314 1.688
O -0.389 0.148 -1.531
C -1.078 -0.890 -0.844
C -2.460 -0.428 -0.516
C -2.697 0.377 0.727
C -3.157 -1.052 0.660
H 1.089 0.539 -2.801
H 0.482 -1.151 -2.859
H 2.123 1.209 -0.971
H 3.501 0.103 -0.844
H 2.470 -0.858 1.269
H 0.505 0.322 2.273
H 0.376 1.352 0.771
H 2.834 1.182 2.668
H 2.695 2.224 1.184
H -0.538 -1.156 0.070
H -1.112 -1.780 -1.483
H -3.074 -0.187 -1.372
H -1.840 0.598 1.345
H -3.446 1.152 0.691
H -2.604 -1.782 1.235
H -4.214 -1.246 0.578

Rotational constants (GHz): 1.532, 0.705, 0.530

CC(C)[C@@H]1C[C@@H](C)C(=O)O1, C8H14O2:

24
C8H14O2
C -1.652 0.269 -2.195
C -0.254 0.013 -1.647
C 0.743 1.017 -2.213
C -0.246 0.075 -0.133
C 1.086 -0.261 0.537
C 0.653 -0.859 1.870
C 0.485 0.179 2.978
C -0.703 -1.453 1.535
O -1.327 -2.261 2.159
O -1.171 -0.906 0.386
H -2.368 -0.449 -1.801
H -1.988 1.271 -1.923
H -1.654 0.200 -3.282
H 0.058 -0.998 -1.926
H 0.721 0.996 -3.302
H 1.764 0.808 -1.895
H 0.488 2.030 -1.897
H -0.606 1.058 0.189
H 1.614 -1.002 -0.065
H 1.725 0.613 0.648
H 1.305 -1.659 2.213
H -0.178 0.985 2.661
H 1.449 0.614 3.235
H 0.059 -0.279 3.868

Rotational constants (GHz): 2.363, 0.895, 0.720

CC(C)[C@@H]1C[C@H](C)C(=O)O1, C8H14O2:

24
C8H14O2
C 1.084 1.999 -1.256
C -0.201 1.565 -0.560
C -0.844 2.734 0.175
C 0.089 0.422 0.392
C 0.638 -0.853 -0.239
C 0.144 -1.932 0.715
C -0.045 -3.320 0.137
C -1.154 -1.331 1.225
O -2.076 -1.897 1.738
O -1.147 0.008 1.019
H 1.825 2.325 -0.523
H 0.886 2.838 -1.921
H 1.522 1.197 -1.848
H -0.903 1.185 -1.308
H -1.073 3.542 -0.519
H -1.764 2.430 0.669
H -0.163 3.127 0.932
H 0.754 0.772 1.190
H 0.188 -0.995 -1.225
H 1.720 -0.832 -0.351
H 0.808 -1.979 1.584
H -0.486 -3.982 0.879
H -0.712 -3.287 -0.724
H 0.909 -3.736 -0.183

Rotational constants (GHz): 2.506, 0.864, 0.678

C#C[SiH2]COC, C4H8OSi:

14
C4H8OSi
C 1.980 0.250 -3.117
C 1.707 0.474 -1.957
Si 1.262 0.791 -0.214
C -0.315 -0.161 0.146
O -0.668 0.072 1.497
C -1.848 -0.612 1.853
H 2.224 0.056 -4.134
H 1.049 2.235 -0.025
H 2.354 0.324 0.655
H -0.158 -1.232 -0.038
H -1.116 0.164 -0.530
H -1.725 -1.692 1.732
H -2.690 -0.283 1.236
H -2.055 -0.386 2.895

Rotational constants (GHz): 9.687, 1.147, 1.051

CS(=O)(=O)c1c([C@@H](Br)C(=O)S)sc(C(N)(F)F)c1C#N, C9H7BrF2N2O3S3:

27
C9H7BrF2N2O3S3
C -1.258 -2.154 1.390
S -0.511 -2.101 -0.202
O -1.509 -2.362 -1.190
O 0.695 -2.878 -0.166
C -0.029 -0.412 -0.371
C 1.268 0.038 -0.340
C 2.504 -0.769 -0.085
Br 4.120 0.278 -0.376
C 2.542 -1.308 1.353
O 1.742 -0.976 2.187
S 3.848 -2.466 1.633
S 1.337 1.736 -0.563
C -0.355 1.862 -0.691
C -1.008 3.203 -0.894
N -1.799 3.263 -2.048
F -1.700 3.512 0.254
F -0.045 4.155 -0.980
C -0.970 0.641 -0.575
C -2.387 0.483 -0.638
N -3.543 0.422 -0.686
H -0.525 -1.838 2.128
H -2.137 -1.515 1.387
H -1.548 -3.192 1.542
H 2.572 -1.605 -0.774
H 3.441 -2.719 2.882
H -2.247 4.167 -2.116
H -2.500 2.535 -2.061

Rotational constants (GHz): 0.303, 0.177, 0.125

ONCO[C@@H]1CN[C@@H]2CC[C@@H]21, C7H14N2O2:

25
C7H14N2O2
O 0.900 -2.576 -1.721
N -0.082 -3.207 -0.879
C -0.895 -2.192 -0.258
O -0.287 -1.432 0.758
C 0.611 -0.423 0.320
C 1.045 0.397 1.527
N 1.572 1.603 0.898
C 0.626 1.964 -0.151
C -0.787 2.451 0.276
C -1.400 1.127 -0.241
C 0.010 0.619 -0.629
H 0.759 -3.013 -2.564
H 0.469 -3.657 -0.155
H -1.714 -2.718 0.230
H -1.285 -1.554 -1.053
H 1.484 -0.874 -0.151
H 1.810 -0.101 2.120
H 0.166 0.566 2.163
H 1.715 2.353 1.559
H 1.110 2.584 -0.903
H -1.128 3.345 -0.242
H -0.885 2.609 1.350
H -2.067 1.250 -1.091
H -1.898 0.521 0.513
H 0.151 0.359 -1.675

Rotational constants (GHz): 2.126, 0.713, 0.667